House cut from silver chloride, Ag12Cl12, heated, 1.5 ps at each temperature, calculated

| temperature (K) | bonds left from before heating | pieces | outcome |
| --- | --- | --- | --- |
| 300 | 95% | 1 | holds its shape |
| 700 | 93% | 1 | bends but holds |
| 1100 | 83% | 1 | rearranges |
| 1600 | 60% | 1 | loses its order |
| 2200 | 38% | 1 | loses its order |


Skateboard cut from cubic boron nitride, B13H44N13

Root-mean-square spreads of the atoms along three axes (Å): as cut 4.5 × 1.7 × 1.4, relaxed 3.8 × 2.2 × 1.2

Energy released: 4.3 eV, ±2%